**Tautomers, calculated (gas phase, 298.15 K, from a machine-learned potential, ±0.4 kcal/mol)**

tautomer A	tautomer B	ΔH (A to B) (kcal/mol)	ΔG (A to B) (kcal/mol)
CC(C)C1C=C(O)N(C)C1	CC(C)C1CC(=O)N(C)C1	-28.1	-28.4
CC#CC=C(C)O	CC#CCC(C)=O	-2.7	-3.4
C=C(O)CC#CC	CC#CCC(C)=O	-11.3	-11.9
C=Cc1cccc(OCNC(=C)O)c1	C=Cc1cccc(OCNC(C)=O)c1	-27.3	-27.1
C=Cc1cccc(OCN=C(C)O)c1	C=Cc1cccc(OCNC(C)=O)c1	-13.1	-13.4
NCCOC(O)C=S	NCCOC(=O)CS	-27.3	-27.4
NCCOC(O)=CS	NCCOC(=O)CS	-21.3	-21.6